# Effects of one substituent (calculated, gas phase, 298.15 K, from a machine-learned potential, ±0.5 kcal/mol)

## Bond dissociation enthalpy

| substituent | molecule | product | bond dissociation enthalpy (kcal/mol) |
| --- | --- | --- | --- |
| propargyl | C#CCCc1cccc(O)c1 | C#CCCc1[c]c(O)ccc1 + [H] | 113.3 |
| amino | NCc1cccc(O)c1 | NCc1[c]c(O)ccc1 + [H] | 113.6 |
| carboxymethyl | O=C(O)CCc1cccc(O)c1 | O=C(O)CCc1[c]c(O)ccc1 + [H] | 113.7 |
| methylthio | CSCc1cccc(O)c1 | CSCc1[c]c(O)ccc1 + [H] | 113.8 |
| oxiranyl | Oc1cccc(CC2CO2)c1 | Oc1[c]c(CC2CO2)ccc1 + [H] | 114.0 |

## Deprotonation enthalpy

| substituent | molecule | product | deprotonation enthalpy (kcal/mol) |
| --- | --- | --- | --- |
| methoxycarbonyl | COC(=O)CC(=O)CCl | COC(=O)[CH-]C(=O)CCl | 337.0 |
| ethynyl | C#CCC(=O)CCl | C#C[CH-]C(=O)CCl | 341.7 |
| bromo | O=C(CCl)CBr | O=C([CH-]Br)CCl | 347.6 |
| aminomethyl | NCCC(=O)CCl | NC[CH-]C(=O)CCl | 353.9 |
| methyl | CCC(=O)CCl | C[CH-]C(=O)CCl | 358.1 |

## Exchange of bromine for amino with N

| substituent | molecule | product | reaction enthalpy (kcal/mol) |
| --- | --- | --- | --- |
| nitro | O=[N+]([O-])CC(Br)OC(F)(F)F | NC(C[N+](=O)[O-])OC(F)(F)F + Br | -6.0 |
| trifluoromethoxy | FC(F)(F)OCC(Br)OC(F)(F)F | NC(COC(F)(F)F)OC(F)(F)F + Br | -5.7 |
| amino | NCC(Br)OC(F)(F)F | NCC(N)OC(F)(F)F + Br | -5.2 |
| H | CC(Br)OC(F)(F)F | CC(N)OC(F)(F)F + Br | -5.0 |
| formyl | O=CCC(Br)OC(F)(F)F | NC(CC=O)OC(F)(F)F + Br | -4.4 |